**Calculated conformers (gas phase, atoms numbered as in the SMILES, hydrogens last, machine-learned potential, ±0.4 kJ/mol)**

**CC[C@@H]1CN[C@@H](NO)C1**

conformer: shape | relative energy (kJ/mol)
1: C1-C2-C3-C4 -179°; N5-C6-N7-O8 -49°; C6-N7-O8-H21 45°; hydrogen bond O8-H···N5 2.10 Å | 0.0
2: C1-C2-C3-C4 -176°; N5-C6-N7-O8 -62°; C6-N7-O8-H21 -126° | 0.8
3: C1-C2-C3-C4 -177°; N5-C6-N7-O8 -161°; C6-N7-O8-H21 -126° | 1.1
4: C1-C2-C3-C4 -62°; N5-C6-N7-O8 -161°; C6-N7-O8-H21 -126° | 1.3
5: C1-C2-C3-C4 -178°; N5-C6-N7-O8 -50°; C6-N7-O8-H21 -123° | 1.6

**C=CO[C@@H](/C=C/c1ccc(N)cc1)N(C)C**

1: C1-C2-O3-C4 -14°; C2-O3-C4-C5 86°; O3-C4-C5-C6 0°; C5-C6-C7-C8 -3°; C9-C10-N11-H25 -157° | 0.0
2: C1-C2-O3-C4 -14°; C2-O3-C4-C5 87°; O3-C4-C5-C6 -3°; C5-C6-C7-C8 166°; C9-C10-N11-H25 -156° | 0.2
3: C1-C2-O3-C4 -170°; C2-O3-C4-C5 84°; O3-C4-C5-C6 -1°; C5-C6-C7-C8 -11°; C9-C10-N11-H25 157° | 3.0
4: C1-C2-O3-C4 171°; C2-O3-C4-C5 137°; O3-C4-C5-C6 -12°; C5-C6-C7-C8 -9°; C9-C10-N11-H25 27° | 5.3

**C=CO[C@@H](/C=C\c1ccc(N)cc1)N(C)C**

1: C1-C2-O3-C4 -5°; C2-O3-C4-C5 79°; O3-C4-C5-C6 -142°; C5-C6-C7-C8 147°; C9-C10-N11-H25 27° | 0.0
2: C1-C2-O3-C4 -171°; C2-O3-C4-C5 73°; O3-C4-C5-C6 -142°; C5-C6-C7-C8 147°; C9-C10-N11-H25 26° | 5.5
3: C1-C2-O3-C4 177°; C2-O3-C4-C5 172°; O3-C4-C5-C6 -136°; C5-C6-C7-C8 51°; C9-C10-N11-H25 156° | 13.6
4: C1-C2-O3-C4 167°; C2-O3-C4-C5 -65°; O3-C4-C5-C6 -109°; C5-C6-C7-C8 -44°; C9-C10-N11-H25 158° | 21.6

**N[C@@H]1CNCC[C@@H]2N[C@@H](CN3CC[C@H](O)C3)CC[C@@H]12**

1: H20-N1-C2-C3 -69°; N8-C9-C10-N11 -63°; C9-C10-N11-C12 169°; C13-C14-O15-H40 -63° | 0.0
2: H20-N1-C2-C3 -173°; N8-C9-C10-N11 -61°; C9-C10-N11-C12 -70°; C13-C14-O15-H40 69° | 3.1
3: H20-N1-C2-C3 -46°; N8-C9-C10-N11 -61°; C9-C10-N11-C12 -71°; C13-C14-O15-H40 -178° | 3.8
4: H20-N1-C2-C3 -163°; N8-C9-C10-N11 71°; C9-C10-N11-C12 167°; C13-C14-O15-H40 -68° | 4.5
5: H20-N1-C2-C3 -60°; N8-C9-C10-N11 -63°; C9-C10-N11-C12 -73°; C13-C14-O15-H40 70° | 9.5

**NCCOCCF**

1: H8-N1-C2-C3 -60°; N1-C2-C3-O4 65°; C2-C3-O4-C5 -176°; C3-O4-C5-C6 177°; O4-C5-C6-F7 -70° | 0.0
2: H8-N1-C2-C3 53°; N1-C2-C3-O4 -61°; C2-C3-O4-C5 177°; C3-O4-C5-C6 -174°; O4-C5-C6-F7 71° | 0.7
3: H8-N1-C2-C3 53°; N1-C2-C3-O4 -62°; C2-C3-O4-C5 169°; C3-O4-C5-C6 76°; O4-C5-C6-F7 -76° | 2.8
4: H8-N1-C2-C3 -61°; N1-C2-C3-O4 -63°; C2-C3-O4-C5 -175°; C3-O4-C5-C6 -81°; O4-C5-C6-F7 74° | 3.3
5: H8-N1-C2-C3 -49°; N1-C2-C3-O4 56°; C2-C3-O4-C5 74°; C3-O4-C5-C6 170°; O4-C5-C6-F7 -70° | 6.6

**c1ccc(SC[C@@H]2CCCCN2)cc1**

1: C3-C4-S5-C6 -58°; C4-S5-C6-C7 -62°; S5-C6-C7-C8 -61°; C6 on C7 equatorial | 0.0
2: C3-C4-S5-C6 83°; C4-S5-C6-C7 51°; S5-C6-C7-C8 180°; C6 on C7 equatorial | 4.1
3: C3-C4-S5-C6 -126°; C4-S5-C6-C7 174°; S5-C6-C7-C8 -65°; C6 on C7 equatorial | 6.9
4: C3-C4-S5-C6 120°; C4-S5-C6-C7 158°; S5-C6-C7-C8 -179°; C6 on C7 equatorial | 7.1
5: C3-C4-S5-C6 -117°; C4-S5-C6-C7 63°; S5-C6-C7-C8 -178° | 16.6